Computed conformers of N#Cc1cc(C(=O)O)nc(C#N)n1 (isolated molecules, atoms numbered as in the SMILES, hydrogens last, from a machine-learned potential, ±0.1 kcal/mol):

{"conformer": "1", "shape": "C4-C5-C6-O7 0°; C5-C6-O8-H15 0°; hydrogen bond O8-H···N9 2.06 Å", "energy_above_the_lowest_kcal_per_mol": 0.00}
{"conformer": "2", "shape": "C4-C5-C6-O7 0°; C5-C6-O8-H15 -180°", "energy_above_the_lowest_kcal_per_mol": 1.35}
{"conformer": "3", "shape": "C4-C5-C6-O7 180°; C5-C6-O8-H15 -180°", "energy_above_the_lowest_kcal_per_mol": 2.72}